## Conformers of C/N=C(/CC(F)(F)F)OC (computed, isolated molecules, atoms numbered as in the SMILES, hydrogens last, ±0.4 kJ/mol)

conformer	shape	relative energy (kJ/mol)
1	N2-C3-C4-C5 94°; C3-C4-C5-F6 -62°; N2-C3-O9-C10 163°	0.0
2	N2-C3-C4-C5 2°; C3-C4-C5-F6 180°; N2-C3-O9-C10 -178°	5.8
3	N2-C3-C4-C5 107°; C3-C4-C5-F6 62°; N2-C3-O9-C10 -55°	6.5
4	N2-C3-C4-C5 -104°; C3-C4-C5-F6 -64°; N2-C3-O9-C10 -42°	12.0

18
C/N=C(/CC(F)(F)F)OC conformer 1, 0.0 kJ/mol
C 1.786 0.434 1.988
N 0.383 0.481 1.603
C 0.072 -0.042 0.496
C -1.364 0.011 0.043
C -1.654 1.185 -0.862
F -1.443 2.352 -0.261
F -2.933 1.160 -1.258
F -0.900 1.169 -1.972
O 1.013 -0.601 -0.310
C 0.616 -1.495 -1.345
H 1.879 0.798 3.006
H 2.186 -0.578 1.927
H 2.387 1.065 1.332
H -1.982 0.134 0.928
H -1.676 -0.886 -0.485
H 0.028 -0.991 -2.108
H 0.062 -2.341 -0.938
H 1.539 -1.856 -1.786

18
C/N=C(/CC(F)(F)F)OC conformer 2, 5.8 kJ/mol
C 2.105 -1.435 0.498
N 0.931 -0.684 0.915
C 0.224 -0.163 0.012
C -1.015 0.627 0.332
C -1.313 0.775 1.805
F -2.442 1.501 1.936
F -0.360 1.426 2.464
F -1.532 -0.387 2.412
O 0.547 -0.304 -1.307
C -0.247 0.322 -2.306
H 1.847 -2.221 -0.213
H 2.835 -0.783 0.017
H 2.559 -1.883 1.376
H -0.947 1.635 -0.074
H -1.892 0.158 -0.116
H -0.231 1.407 -2.209
H -1.276 -0.035 -2.287
H 0.205 0.046 -3.253

18
C/N=C(/CC(F)(F)F)OC conformer 3, 6.5 kJ/mol
C -1.104 1.719 1.300
N -1.139 0.988 0.045
C -0.585 -0.144 -0.037
C -0.733 -0.968 -1.284
C 0.534 -1.016 -2.102
F 1.554 -1.580 -1.445
F 0.933 0.206 -2.469
F 0.344 -1.726 -3.221
O 0.138 -0.801 0.919
C 1.247 -0.101 1.486
H -1.121 1.060 2.169
H -1.972 2.371 1.334
H -0.215 2.347 1.355
H -1.510 -0.541 -1.908
H -0.987 -1.994 -1.021
H 2.015 -0.846 1.672
H 0.973 0.384 2.420
H 1.627 0.642 0.786

18
C/N=C(/CC(F)(F)F)OC conformer 4, 12.0 kJ/mol
C -1.763 -0.961 -1.110
N -0.573 -1.201 -0.310
C 0.199 -0.256 0.018
C 1.297 -0.514 1.013
C 0.983 0.029 2.386
F 0.880 1.360 2.404
F 1.955 -0.304 3.247
F -0.160 -0.465 2.869
O 0.182 1.052 -0.367
C -0.067 1.348 -1.742
H -2.221 0.006 -0.901
H -1.546 -1.026 -2.176
H -2.481 -1.742 -0.874
H 1.426 -1.587 1.116
H 2.229 -0.053 0.692
H -1.113 1.583 -1.916
H 0.230 0.513 -2.373
H 0.543 2.215 -1.978